**Enthalpies of isomers (computed, isolated molecules, 298.15 K)**

**C8H10N2S (±0.02 eV)**

isomer: enthalpy above the lowest of these (eV)
CSc1cnc(C2CC2)nc1: 0.912
CC(C)(C)c1nc(C#N)cs1: 0.000

**C9H10N2O (±0.02 eV)**

N#CCc1cc(C2CCC2)no1: 2.786
COc1ccc(CC=[N+]=[N-])cc1: 2.607
CN(N)c1coc2ccccc12: 1.956
C=C[C@@](N)(C#N)Cc1ccco1: 1.938
Cc1nc2ccc(CO)cc2[nH]1: 0.000

**C13H22F2N3O3PS (±0.014 eV)**

C#C[C@@H]1CN[C@@](C(N)=O)(C(F)(F)S(=O)(=O)CN(C)C)[C@H]1P(C)C: 0.174
C#C[C@@H]1CN[C@@](C(N)=O)(C(F)(F)S(=O)(=O)CN(C)C)[C@@H]1P(C)C: 0.147
C#C[C@@H]1CN[C@](C(N)=O)(C(F)(F)S(=O)(=O)CN(C)C)[C@@H]1P(C)C: 0.133
C#C[C@@H]1CN[C@](C(N)=O)(C(F)(F)S(=O)(=O)CN(C)C)[C@H]1P(C)C: 0.000

**C8H14BrFN2O (±0.01 eV)**

CC(=O)NC[C@@H]1NC[C@@H](CF)[C@H]1Br: 0.115
CC(=O)NC[C@@H]1NC[C@H](CF)[C@@H]1Br: 0.084
CC(=O)NC[C@@H]1NC[C@@H](CF)[C@@H]1Br: 0.060
CC(=O)NC[C@@H]1NC[C@H](CF)[C@H]1Br: 0.000

**C5H11BO5 (±0.009 eV)**

CO[C@@](O)(CB(O)O)[C@H]1CO1: 0.086
CO[C@@](O)(CB(O)O)[C@@H]1CO1: 0.000

**C8H6FNS (±0.02 eV)**

Fc1c[nH]c2cc(S)ccc12: 0.286
Fc1ccc2c(S)c[nH]c2c1: 0.000